Electron affinities of radicals, calculated (isolated molecules, 298.15 K, ±0.02 eV)

radical: anion, electron affinity (eV)
[CH2]C(=O)c1nc(S(C)(=O)=O)cs1: [CH2-]C(=O)c1nc(S(C)(=O)=O)cs1, 2.796
[CH2]S(=O)(=O)c1csc(C(C)=O)n1: [CH2-]S(=O)(=O)c1csc(C(C)=O)n1, 2.697
[NH]c1ccc(CO)nc1: [NH-]c1ccc(CO)nc1, 2.030
Nc1ccc(C[O])nc1: Nc1ccc(C[O-])nc1, 2.053
Clc1ccc2c(c1)[N]C=C2c1ccccc1: Clc1ccc2c(-c3ccccc3)c[n-]c2c1, 2.767
[CH2]S(=O)(=O)c1cc(F)ccn1: [CH2-]S(=O)(=O)c1cc(F)ccn1, 2.553
C[C](Nc1ccco1)C(=O)O: C[C-](Nc1ccco1)C(=O)O, 1.391
CC([N]c1ccco1)C(=O)O: CC([N-]c1ccco1)C(=O)O, 2.305
[C]#CCC(=O)CC1CO1: [C-]#CCC(=O)CC1CO1, 3.490
C#C[CH]C(=O)CC1CO1: C#C[CH-]C(=O)CC1CO1, 2.353
C#CCC(=O)[CH]C1CO1: C#CCC(=O)[CH-]C1CO1, 2.240